Calculated effects of one substituent (isolated molecules, 298.15 K, ±2 kJ/mol)

**Bond dissociation enthalpy**

| substituent | molecule | product | bond dissociation enthalpy (kJ/mol) |
| --- | --- | --- | --- |
| cyclopropyl | O=S(=O)(NCCO)c1cccc(C2CC2)c1 | [NH]S(=O)(=O)c1cccc(C2CC2)c1 + [CH2]CO | 380 |
| methoxy | COc1cccc(S(=O)(=O)NCCO)c1 | COc1cccc(S([NH])(=O)=O)c1 + [CH2]CO | 382 |
| H | O=S(=O)(NCCO)c1ccccc1 | [NH]S(=O)(=O)c1ccccc1 + [CH2]CO | 383 |
| methyl | Cc1cccc(S(=O)(=O)NCCO)c1 | Cc1cccc(S([NH])(=O)=O)c1 + [CH2]CO | 383 |
| carboxy | O=C(O)c1cccc(S(=O)(=O)NCCO)c1 | [NH]S(=O)(=O)c1cccc(C(=O)O)c1 + [CH2]CO | 384 |
| ethynyl | C#Cc1cccc(S(=O)(=O)NCCO)c1 | C#Cc1cccc(S([NH])(=O)=O)c1 + [CH2]CO | 384 |
| bromo | O=S(=O)(NCCO)c1cccc(Br)c1 | [NH]S(=O)(=O)c1cccc(Br)c1 + [CH2]CO | 384 |
| aminomethyl | NCc1cccc(S(=O)(=O)NCCO)c1 | [NH]S(=O)(=O)c1cccc(CN)c1 + [CH2]CO | 385 |
| amino | Nc1cccc(S(=O)(=O)NCCO)c1 | [NH]S(=O)(=O)c1cccc(N)c1 + [CH2]CO | 385 |
| acetamido | CC(=O)Nc1cccc(S(=O)(=O)NCCO)c1 | CC(=O)Nc1cccc(S([NH])(=O)=O)c1 + [CH2]CO | 385 |
| mercapto | O=S(=O)(NCCO)c1cccc(S)c1 | [NH]S(=O)(=O)c1cccc(S)c1 + [CH2]CO | 394 |
| formyl | O=Cc1cccc(S(=O)(=O)NCCO)c1 | [NH]S(=O)(=O)c1cccc(C=O)c1 + [CH2]CO | 396 |

**Proton affinity**

| substituent | molecule | product | proton affinity (kJ/mol) |
| --- | --- | --- | --- |
| fluoro | NC(=O)C(N)C(=O)OCF | NC(=O)C([NH3+])C(=O)OCF | 913 |
| chloro | NC(=O)C(N)C(=O)OCCl | NC(=O)C([NH3+])C(=O)OCCl | 915 |
| hydroxy | NC(=O)C(N)C(=O)OCO | NC(=O)C([NH3+])C(=O)OCO | 923 |
| methylsulfonyl | CS(=O)(=O)COC(=O)C(N)C(N)=O | CS(=O)(=O)COC(=O)C([NH3+])C(N)=O | 926 |
| mercapto | NC(=O)C(N)C(=O)OCS | NC(=O)C([NH3+])C(=O)OCS | 926 |
| methylthio | CSCOC(=O)C(N)C(N)=O | CSCOC(=O)C([NH3+])C(N)=O | 929 |
| hydroxymethyl | NC(=O)C(N)C(=O)OCCO | NC(=O)C([NH3+])C(=O)OCCO | 929 |
| vinyl | C=CCOC(=O)C(N)C(N)=O | C=CCOC(=O)C([NH3+])C(N)=O | 937 |
| ethyl | CCCOC(=O)C(N)C(N)=O | CCCOC(=O)C([NH3+])C(N)=O | 937 |
| isopropyl | CC(C)COC(=O)C(N)C(N)=O | CC(C)COC(=O)C([NH3+])C(N)=O | 938 |
| amino | NCOC(=O)C(N)C(N)=O | NCOC(=O)C([NH3+])C(N)=O | 941 |
| acetamido | CC(=O)NCOC(=O)C(N)C(N)=O | CC(=O)NCOC(=O)C([NH3+])C(N)=O | 951 |

| substituent | molecule | product | proton affinity (kJ/mol) |
| --- | --- | --- | --- |
| nitro | CN1CCN([N+](=O)[O-])CC1 | C[NH+]1CCN([N+](=O)[O-])CC1 | 912 |
| carboxy | CN1CCN(C(=O)O)CC1 | C[NH+]1CCN(C(=O)O)CC1 | 937 |
| ethynyl | C#CN1CCN(C)CC1 | C#CN1CC[NH+](C)CC1 | 942 |
| methylsulfonyl | CN1CCN(S(C)(=O)=O)CC1 | C[NH+]1CCN(S(C)(=O)=O)CC1 | 946 |
| mercapto | CN1CCN(S)CC1 | C[NH+]1CCN(S)CC1 | 955 |
| methylthio | CSN1CCN(C)CC1 | CSN1CC[NH+](C)CC1 | 959 |
| methoxy | CON1CCN(C)CC1 | CON1CC[NH+](C)CC1 | 959 |
| dimethylamino | CN1CCN(N(C)C)CC1 | CN(C)N1CC[NH+](C)CC1 | 966 |
| cyclopropyl | CN1CCN(C2CC2)CC1 | C[NH+]1CCN(C2CC2)CC1 | 967 |
| benzyl | CN1CCN(Cc2ccccc2)CC1 | C[NH+]1CCN(Cc2ccccc2)CC1 | 970 |
| hydroxymethyl | CN1CCN(CO)CC1 | C[NH+]1CCN(CO)CC1 | 971 |
| acetamido | CC(=O)NN1CCN(C)CC1 | CC(=O)NN1CC[NH+](C)CC1 | 983 |